**Reaction enthalpies from bond strengths (computed, isolated molecules, 298.15 K, bond dissociation enthalpies in kJ/mol, ±1.8 kJ/mol)**

NCCB(O)O + methane (C) -> methanol (CO) + NCCBO: ΔH 243.1 kJ/mol
  broken: O-B in NCCB(O)O 628.1, C-H in methane (C) 438.0
  formed: O-C in methanol (CO) 384.1, B-H in NCCBO 438.9